## Calculated isomers of C8H12OS (isolated molecules, 298.15 K, machine-learned potential, ±0.8 kJ/mol)

isomer             enthalpy above the lowest of these (kJ/mol)
C=CCS/C=C/CC(C)=O  5
C=CCS/C=C\CC(C)=O  0